## Conformers (calculated, isolated molecules, atoms numbered as in the SMILES, hydrogens last, ±0.004 eV)

### CO[C@@H](C)N1CS[C@@H](Oc2cc(N)c3nsnc3n2)C[C@]1(C)Cl

| conformer | shape | ΔE (eV) |
| --- | --- | --- |
| 1 | C1-O2-C3-C4 171°; O2-C3-N5-C6 -61°; S7-C8-O9-C10 -69°; C8-O9-C10-C11 175°; C11-C12-N13-H35 18° | 0.000 |
| 2 | C1-O2-C3-C4 172°; O2-C3-N5-C6 -60°; S7-C8-O9-C10 -157°; C8-O9-C10-C11 179°; C11-C12-N13-H35 -166°; C3 on N5 equatorial; O9 on C8 equatorial; C22 on C21 equatorial; Cl23 on C21 axial | 0.051 |
| 3 | C1-O2-C3-C4 168°; O2-C3-N5-C6 -70°; S7-C8-O9-C10 -156°; C8-O9-C10-C11 176°; C11-C12-N13-H35 18° | 0.115 |
| 4 | C1-O2-C3-C4 82°; O2-C3-N5-C6 -45°; S7-C8-O9-C10 -78°; C8-O9-C10-C11 173°; C11-C12-N13-H35 -18°; C3 on N5 equatorial; O9 on C8 axial; C22 on C21 axial; Cl23 on C21 equatorial | 0.266 |
| 5 | C1-O2-C3-C4 166°; O2-C3-N5-C6 -60°; S7-C8-O9-C10 -154°; C8-O9-C10-C11 -180°; C11-C12-N13-H35 -166°; C3 on N5 axial; O9 on C8 axial; C22 on C21 axial; Cl23 on C21 equatorial | 0.300 |

### CO[C@@H](C)OC(=O)c1cncc(P(C)C)n1

| conformer | shape | ΔE (eV) |
| --- | --- | --- |
| 1 | C1-O2-C3-C4 173°; O2-C3-O5-C6 156°; C3-O5-C6-O7 3°; O5-C6-C8-C9 -177°; C11-C12-P13-C14 -131° | 0.000 |
| 2 | C1-O2-C3-C4 174°; O2-C3-O5-C6 158°; C3-O5-C6-O7 4°; O5-C6-C8-C9 -171°; C11-C12-P13-C14 131° | 0.001 |
| 3 | C1-O2-C3-C4 174°; O2-C3-O5-C6 155°; C3-O5-C6-O7 4°; O5-C6-C8-C9 -178°; C11-C12-P13-C14 131° | 0.018 |
| 4 | C1-O2-C3-C4 173°; O2-C3-O5-C6 157°; C3-O5-C6-O7 3°; O5-C6-C8-C9 -176°; C11-C12-P13-C14 169° | 0.021 |
| 5 | C1-O2-C3-C4 171°; O2-C3-O5-C6 156°; C3-O5-C6-O7 1°; O5-C6-C8-C9 -6°; C11-C12-P13-C14 -138° | 0.041 |

### CO[C@@H](C)OC1(S(=O)(=O)N[C@@H]2CCC[C@@H]3OCNCC[C@H]32)CC1

| conformer | shape | ΔE (eV) |
| --- | --- | --- |
| 1 | C1-O2-C3-C4 172°; O2-C3-O5-C6 129°; C3-O5-C6-S7 82°; O5-C6-S7-O8 -61°; C6-S7-N10-C11 67°; N10 on C11 equatorial; O16 on C15 equatorial; C20 on C21 equatorial | 0.000 |
| 2 | C1-O2-C3-C4 88°; O2-C3-O5-C6 94°; C3-O5-C6-S7 -64°; O5-C6-S7-O8 73°; C6-S7-N10-C11 -146°; N10 on C11 equatorial; O16 on C15 equatorial; C20 on C21 equatorial; hydrogen bond N10-H···O2 2.14 Å | 0.092 |
| 3 | C1-O2-C3-C4 -48°; O2-C3-O5-C6 63°; C3-O5-C6-S7 -110°; O5-C6-S7-O8 -170°; C6-S7-N10-C11 -91°; N10 on C11 equatorial; O16 on C15 equatorial; C20 on C21 equatorial | 0.146 |
| 4 | C1-O2-C3-C4 173°; O2-C3-O5-C6 146°; C3-O5-C6-S7 -80°; O5-C6-S7-O8 -172°; C6-S7-N10-C11 -87°; N10 on C11 equatorial; O16 on C15 equatorial; C20 on C21 equatorial | 0.187 |
| 5 | C1-O2-C3-C4 88°; O2-C3-O5-C6 80°; C3-O5-C6-S7 97°; O5-C6-S7-O8 173°; C6-S7-N10-C11 164°; N10 on C11 equatorial; O16 on C15 equatorial; C20 on C21 equatorial | 0.341 |

### CO[C@@H](C)OC1(S(=O)(=O)N[C@H]2CCC[C@@H]3OCNCC[C@@H]23)CC1

| conformer | shape | ΔE (eV) |
| --- | --- | --- |
| 1 | C1-O2-C3-C4 166°; O2-C3-O5-C6 -77°; C3-O5-C6-S7 71°; O5-C6-S7-O8 38°; C6-S7-N10-C11 -146°; N10 on C11 axial; O16 on C15 equatorial; C20 on C21 equatorial; hydrogen bond N10-H···O2 2.07 Å | 0.000 |
| 2 | C1-O2-C3-C4 -51°; O2-C3-O5-C6 64°; C3-O5-C6-S7 67°; O5-C6-S7-O8 31°; C6-S7-N10-C11 173°; N10 on C11 axial; O16 on C15 equatorial; C20 on C21 equatorial | 0.155 |
| 3 | C1-O2-C3-C4 -55°; O2-C3-O5-C6 177°; C3-O5-C6-S7 -70°; O5-C6-S7-O8 56°; C6-S7-N10-C11 96°; N10 on C11 axial; O16 on C15 equatorial; C20 on C21 equatorial | 0.159 |
| 4 | C1-O2-C3-C4 84°; O2-C3-O5-C6 87°; C3-O5-C6-S7 89°; O5-C6-S7-O8 -60°; C6-S7-N10-C11 -104°; N10 on C11 axial; O16 on C15 equatorial; C20 on C21 equatorial | 0.224 |

### CO[C@@H](C)OC1(S(=O)(=O)N[C@H]2CCC[C@H]3OCNCC[C@@H]23)CC1

| conformer | shape | ΔE (eV) |
| --- | --- | --- |
| 1 | C1-O2-C3-C4 -55°; O2-C3-O5-C6 88°; C3-O5-C6-S7 97°; O5-C6-S7-O8 48°; C6-S7-N10-C11 -101°; N10 on C11 axial; O16 on C15 axial; C20 on C21 equatorial; hydrogen bond N10-H···O16 1.99 Å | 0.000 |
| 2 | C1-O2-C3-C4 -50°; O2-C3-O5-C6 63°; C3-O5-C6-S7 -108°; O5-C6-S7-O8 67°; C6-S7-N10-C11 -73°; N10 on C11 axial; O16 on C15 axial; C20 on C21 equatorial; hydrogen bond N10-H···O16 2.08 Å | 0.078 |
| 3 | C1-O2-C3-C4 87°; O2-C3-O5-C6 88°; C3-O5-C6-S7 89°; O5-C6-S7-O8 168°; C6-S7-N10-C11 60°; N10 on C11 equatorial; O16 on C15 equatorial; C20 on C21 axial | 0.209 |
| 4 | C1-O2-C3-C4 88°; O2-C3-O5-C6 88°; C3-O5-C6-S7 88°; O5-C6-S7-O8 -56°; C6-S7-N10-C11 66° | 0.236 |

### CO[C@@H](C)O[C@@H]1[C@H](Br)C[C@H]2C[C@H](Nc3nnno3)N[C@]21C(C)C

| conformer | shape | ΔE (eV) |
| --- | --- | --- |
| 1 | C1-O2-C3-C4 -50°; O2-C3-O5-C6 63°; C3-O5-C6-C7 -104°; C11-C12-N13-C14 -176°; C12-N13-C14-N15 168° | 0.000 |
| 2 | C1-O2-C3-C4 170°; O2-C3-O5-C6 -56°; C3-O5-C6-C7 -87°; C11-C12-N13-C14 -173°; C12-N13-C14-N15 167° | 0.044 |
| 3 | C1-O2-C3-C4 174°; O2-C3-O5-C6 156°; C3-O5-C6-C7 -96°; C11-C12-N13-C14 68°; C12-N13-C14-N15 -15° | 0.059 |
| 4 | C1-O2-C3-C4 172°; O2-C3-O5-C6 -57°; C3-O5-C6-C7 -91°; C11-C12-N13-C14 151°; C12-N13-C14-N15 -10° | 0.085 |